Relaxed molecules, calculated positions (Å). Atoms in the order of the SMILES, hydrogens last

## CC[C@@H]1CC[C@@H](S)CC1

Bonds of each atom but hydrogen, with their lengths:
C1: C2 1.523, H10 1.091, H11 1.088, H12 1.088
C2: C1 1.523, C3 1.526, H13 1.092, H14 1.094
C3: C2 1.526, C4 1.526, C9 1.527, H15 1.098
C4: C3 1.526, C5 1.524, H16 1.092, H17 1.097
C5: C4 1.524, C6 1.523, H18 1.090, H19 1.095
C6: C5 1.523, S7 1.817, C8 1.524, H20 1.094
S7: C6 1.817, H21 1.339
C8: C6 1.524, C9 1.527, H22 1.095, H23 1.089
C9: C3 1.527, C8 1.527, H24 1.096, H25 1.091

C6 [C@@H]: H20, S7, C8 clockwise seen from C5

atom x y z
C1 -1.585 2.736 0.340
C2 -1.730 1.340 -0.252
C3 -0.429 0.544 -0.306
C4 -0.632 -0.772 -1.051
C5 0.649 -1.594 -1.131
C6 1.215 -1.861 0.258
S7 2.718 -2.880 0.206
C8 1.428 -0.557 1.017
C9 0.141 0.263 1.082
H10 -0.826 3.307 -0.196
H11 -2.522 3.286 0.274
H12 -1.298 2.702 1.389
H13 -2.128 1.421 -1.266
H14 -2.466 0.770 0.322
H15 0.310 1.136 -0.861
H16 -1.012 -0.576 -2.056
H17 -1.404 -1.352 -0.531
H18 0.477 -2.539 -1.646
H19 1.399 -1.047 -1.711
H20 0.509 -2.484 0.816
H21 3.454 -2.008 -0.495
H22 2.203 0.020 0.501
H23 1.803 -0.769 2.017
H24 -0.609 -0.284 1.664
H25 0.336 1.195 1.615

## CC(C)(C)[C@H](CCCO)N=O

Bonds of each atom but hydrogen, with their lengths:
C1: C2 1.527, H12 1.090, H13 1.089, H14 1.091
C2: C1 1.527, C3 1.528, C4 1.531, C5 1.542
C3: C2 1.528, H15 1.090, H16 1.090, H17 1.089
C4: C2 1.531, H18 1.090, H19 1.091, H20 1.089
C5: C2 1.542, C6 1.526, N10 1.487, H21 1.095
C6: C5 1.526, C7 1.524, H22 1.089, H23 1.092
C7: C6 1.524, C8 1.511, H24 1.091, H25 1.091
C8: C7 1.511, O9 1.424, H26 1.094, H27 1.093
O9: C8 1.424, H28 0.958
N10: C5 1.487, O11 1.210
O11: N10 1.210

Double bond: N10=O11

C5 [C@H]: H21, C6, N10 anticlockwise seen from C2

atom x y z
C1 -1.861 -0.666 -1.223
C2 -0.529 0.010 -1.539
C3 -0.725 1.523 -1.618
C4 -0.029 -0.508 -2.890
C5 0.496 -0.378 -0.455
C6 0.254 0.234 0.922
C7 1.127 -0.385 2.007
C8 0.826 0.185 3.374
O9 -0.518 -0.154 3.701
N10 1.836 0.108 -0.877
O11 2.695 -0.744 -0.859
H12 -2.584 -0.434 -2.005
H13 -2.277 -0.327 -0.275
H14 -1.750 -1.750 -1.179
H15 -1.395 1.763 -2.444
H16 -1.172 1.916 -0.705
H17 0.221 2.036 -1.786
H18 -0.787 -0.343 -3.656
H19 0.181 -1.578 -2.845
H20 0.881 0.004 -3.201
H21 0.551 -1.469 -0.381
H22 -0.793 0.103 1.192
H23 0.442 1.309 0.872
H24 0.972 -1.465 2.037
H25 2.183 -0.219 1.788
H26 0.954 1.271 3.363
H27 1.517 -0.233 4.111
H28 -0.717 0.194 4.571

## Fc1ccc(C2CC2)[nH]1

Bonds of each atom but hydrogen, with their lengths:
F1: C2 1.329
C2: F1 1.329, C3 1.360, N9 1.358
C3: C2 1.360, C4 1.432, H10 1.074
C4: C3 1.432, C5 1.371, H11 1.076
C5: C4 1.371, C6 1.472, N9 1.384
C6: C5 1.472, C7 1.511, C8 1.501, H12 1.083
C7: C6 1.511, C8 1.502, H13 1.080, H14 1.079
C8: C6 1.501, C7 1.502, H15 1.079, H16 1.079
N9: C2 1.358, C5 1.384, H17 1.003

Aromatic bonds: C2:C3, C2:N9, C3:C4, C4:C5, C5:N9

atom x y z
F1 0.752 -3.365 1.443
C2 0.135 -2.227 1.144
C3 -0.913 -1.603 1.745
C4 -1.129 -0.413 0.979
C5 -0.211 -0.373 -0.039
C6 0.019 0.602 -1.117
C7 1.147 1.600 -0.994
C8 -0.279 2.050 -0.857
N9 0.568 -1.511 0.075
H10 -1.451 -1.948 2.608
H11 -1.891 0.326 1.154
H12 -0.189 0.252 -2.121
H13 1.742 1.556 -0.094
H14 1.681 1.868 -1.892
H15 -0.710 2.624 -1.663
H16 -0.625 2.310 0.131
H17 1.354 -1.750 -0.501

## CC(=O)O[C@H](CN(C)C)C(C)C

Bonds of each atom but hydrogen, with their lengths:
C1: C2 1.499, H13 1.084, H14 1.087, H15 1.090
C2: C1 1.499, O3 1.205, O4 1.345
O3: C2 1.205
O4: C2 1.345, C5 1.439
C5: O4 1.439, C6 1.520, C10 1.524, H16 1.091
C6: C5 1.520, N7 1.454, H17 1.092, H18 1.102
N7: C6 1.454, C8 1.454, C9 1.453
C8: N7 1.454, H19 1.089, H20 1.102, H21 1.086
C9: N7 1.453, H22 1.102, H23 1.088, H24 1.089
C10: C5 1.524, C11 1.527, C12 1.524, H25 1.094
C11: C10 1.527, H26 1.091, H27 1.088, H28 1.089
C12: C10 1.524, H29 1.091, H30 1.089, H31 1.087

Double bond: C2=O3

C5 [C@H]: H16, C6, C10 anticlockwise seen from O4

atom x y z
C1 -0.143 -2.036 -2.799
C2 -0.123 -1.734 -1.331
O3 -0.638 -2.411 -0.478
O4 0.566 -0.603 -1.095
C5 0.523 -0.069 0.241
C6 -0.479 1.074 0.224
N7 -1.806 0.657 -0.198
C8 -2.485 -0.088 0.850
C9 -2.596 1.820 -0.565
C10 1.940 0.360 0.601
C11 1.991 0.994 1.989
C12 2.887 -0.833 0.540
H13 -0.566 -3.021 -2.962
H14 0.863 -1.979 -3.208
H15 -0.751 -1.284 -3.301
H16 0.201 -0.863 0.916
H17 -0.115 1.822 -0.484
H18 -0.513 1.544 1.220
H19 -3.479 -0.366 0.504
H20 -2.592 0.507 1.771
H21 -1.944 -1.003 1.074
H22 -2.723 2.524 0.273
H23 -3.583 1.499 -0.891
H24 -2.116 2.348 -1.388
H25 2.257 1.101 -0.139
H26 1.561 0.322 2.733
H27 1.455 1.940 2.037
H28 3.025 1.184 2.274
H29 2.594 -1.588 1.271
H30 3.906 -0.522 0.767
H31 2.883 -1.295 -0.444

## O=C(Cl)CS

Bonds of each atom but hydrogen, with their lengths:
O1: C2 1.183
C2: O1 1.183, Cl3 1.788, C4 1.503
Cl3: C2 1.788
C4: C2 1.503, S5 1.810, H6 1.087, H7 1.087
S5: C4 1.810, H8 1.337

Double bond: O1=C2

atom x y z
O1 -2.018 0.637 -0.155
C2 -0.896 0.377 -0.424
Cl3 -0.053 1.214 -1.760
C4 -0.013 -0.630 0.259
S5 1.209 0.184 1.318
H6 -0.635 -1.233 0.915
H7 0.479 -1.260 -0.477
H8 1.930 0.710 0.322

## N#CC[C@H](N[C@@H]1CO1)C(=O)O

Bonds of each atom but hydrogen, with their lengths:
N1: C2 1.156
C2: N1 1.156, C3 1.462
C3: C2 1.462, C4 1.534, H12 1.088, H13 1.088
C4: C3 1.534, N5 1.460, C9 1.530, H14 1.093
N5: C4 1.460, C6 1.421, H15 1.011
C6: N5 1.421, C7 1.452, O8 1.433, H16 1.084
C7: C6 1.452, O8 1.436, H17 1.085, H18 1.081
O8: C6 1.433, C7 1.436
C9: C4 1.530, O10 1.198, O11 1.338
O10: C9 1.198
O11: C9 1.338, H19 0.971

Double bond: C9=O10
Triple bond: N1#C2

C4 [C@H]: H14, N5, C9 anticlockwise seen from C3

atom x y z
N1 -3.351 0.171 -0.201
C2 -2.381 -0.375 -0.512
C3 -1.125 -1.062 -0.807
C4 -0.215 -1.016 0.427
N5 0.186 0.314 0.877
C6 0.779 1.131 -0.123
C7 0.586 2.570 -0.126
O8 -0.063 1.745 -1.106
C9 1.024 -1.886 0.208
O10 1.063 -2.789 -0.578
O11 2.050 -1.582 1.011
H12 -1.322 -2.100 -1.065
H13 -0.649 -0.587 -1.662
H14 -0.749 -1.476 1.262
H15 -0.589 0.791 1.318
H16 1.689 0.710 -0.536
H17 -0.080 3.007 0.610
H18 1.359 3.222 -0.509
H19 1.790 -0.790 1.509